Calculated reaction energies (gas phase, 298.15 K, ±3 kJ/mol)

reaction: heat of reaction (kJ/mol)
- N#CCC1=CC(c2ccc(F)cc2)C1 + Cl → N#CCC1(Cl)CC(c2ccc(F)cc2)C1: -85.7
- N#CCC1=CC(c2ccc(F)cc2)C1 + O → NC(=O)CC1=CC(c2ccc(F)cc2)C1: -77.4
- N#CCC1=CC(c2ccc(F)cc2)C1 + BrBr → N#CCC1(Br)CC(c2ccc(F)cc2)C1Br: -140.1
- N#CCC1=CC(c2ccc(F)cc2)C1 + ClCl → N#CC(Cl)C1=CC(c2ccc(F)cc2)C1 + Cl: -97.0